Reaction enthalpies from bond strengths (computed, gas phase, 298.15 K, bond dissociation enthalpies in kcal/mol, ±0.5 kcal/mol)

CSC1CCN(C(N)=O)C(=O)C1 + [H][H] -> N + CSC1CCN(C=O)C(=O)C1: ΔH 3.2 kcal/mol
  broken: N-C in CSC1CCN(C(N)=O)C(=O)C1 103.6, H-H in [H][H] 104.1
  formed: N-H in N 107.2, C-H in CSC1CCN(C=O)C(=O)C1 97.3